Geometry (calculated, gas phase, Å, at the energy minimum)

33
C13H18O2
C 0.886 3.834 -0.263
H 2.435 0.267 2.030
H -0.524 -3.489 -2.155
C 1.486 2.579 -0.196
H 1.361 -1.628 0.970
C -2.750 -2.706 -0.700
C -0.392 -3.485 -1.074
H 0.667 -3.318 -0.866
C 0.958 -0.632 0.764
H 0.094 -0.499 1.418
C -1.276 -2.416 -0.444
H 0.702 1.779 2.996
H -1.558 -0.285 -0.454
H 0.944 4.407 -1.177
C 0.750 2.352 2.077
H -0.330 -0.649 -2.748
O -1.166 -0.940 -2.359
C -0.930 -1.019 -0.979
C 1.422 1.824 0.974
H -0.363 4.000 2.879
C 2.013 0.440 1.040
C 0.215 4.348 0.840
H -3.024 -3.681 -0.299
C 0.150 3.604 2.014
H -0.250 5.322 0.788
H 2.817 0.339 0.312
H 2.000 2.177 -1.058
H -2.950 -2.705 -1.771
H -0.656 -4.470 -0.693
C 0.506 -0.639 -0.677
O 1.256 -0.357 -1.590
H -3.387 -1.954 -0.235
H -1.108 -2.401 0.637

Structure: CC(C)[C@H](O)C(=O)CCc1ccccc1

25
C8H14O3
H -2.154 -0.016 -1.121
H -0.655 -1.433 0.552
O -1.635 1.250 1.643
O 1.891 -1.119 0.902
C 1.581 -2.280 1.686
H -1.611 0.027 -2.797
H 1.126 1.214 0.289
C 0.810 1.253 -2.409
H 1.054 -3.061 1.153
H 0.504 2.295 -2.519
H 1.191 -0.419 2.785
H -1.908 1.531 -1.924
H 0.304 -0.475 -1.269
C 0.900 -1.014 1.926
C -0.762 0.641 1.058
C -1.517 0.517 -1.829
O -1.410 -1.198 2.453
H 1.859 1.237 -2.113
C 0.080 1.255 -0.024
H -1.943 -0.409 2.633
H 0.724 0.773 -3.383
C -0.062 0.548 -1.379
H -0.220 2.300 -0.114
H 2.370 -2.598 2.354
C -0.517 -0.816 1.447

Structure: CC(C)CC(=O)[C@H](O)[C@H]1CO1

25
C8H14O3
C -2.842 -1.322 -0.154
H -1.536 -2.914 -1.960
C -1.020 -1.978 -1.747
H 1.533 1.357 -1.149
H -0.944 0.216 0.931
H -3.086 -1.002 0.859
C 0.870 -0.286 0.031
H 0.048 -2.147 -1.878
C -0.629 -0.179 -0.041
H 0.251 2.548 0.493
H -3.234 -0.575 -0.847
O 3.039 0.720 0.092
O 1.178 1.713 2.202
C 1.161 2.055 0.818
H -0.900 0.582 -0.779
C 2.046 2.757 1.739
H 1.775 3.750 2.075
H -1.348 -1.243 -2.486
C -1.340 -1.493 -0.339
H -0.977 -2.234 0.374
H 3.083 -0.232 0.265
H 3.094 2.500 1.737
H -3.364 -2.259 -0.348
O 1.455 -1.328 0.233
C 1.688 0.994 -0.123

Structure: CC(C)CC(=O)[C@H](O)[C@@H]1CO1

26
C8H14O4
H -1.084 -3.621 -3.399
O 0.386 -2.147 -2.502
H -0.383 1.962 -0.933
H -0.479 2.145 2.832
C 0.189 1.178 -0.436
H -0.223 -1.279 1.209
H -1.319 2.650 1.365
C 0.534 1.599 0.999
H 0.887 3.668 0.484
H 1.114 1.011 -0.989
C -0.633 -0.081 -0.490
C 1.412 2.842 0.968
H -1.365 0.965 1.868
H -1.778 -2.571 -0.217
H 1.549 -1.537 -0.936
H 1.674 3.158 1.978
H 1.104 0.789 1.460
O -1.749 -0.119 -0.961
O 1.379 -1.394 0.004
C -0.025 -1.345 0.135
H 2.335 2.660 0.418
C -0.729 1.850 1.814
C -0.478 -2.726 -1.884
O -1.320 -3.591 -2.462
C -0.708 -2.591 -0.406
H -0.291 -3.475 0.080

Structure: CC(C)CC(=O)[C@H](O)CC(=O)O

32
C12H17NO2
H 0.724 -1.625 -0.436
H 0.738 -2.257 -2.085
H 4.558 1.435 1.292
H -1.687 -1.678 -2.310
H -2.976 -1.092 -0.265
H -2.205 1.545 1.039
H 0.708 2.372 -1.151
C 0.255 -1.543 -1.419
H -2.006 2.751 -1.327
N 3.889 0.824 1.730
C -1.495 -3.252 -0.866
C 0.934 1.893 -0.208
H -1.072 -3.416 0.127
C 2.253 1.687 0.162
H 3.054 1.994 -0.498
H 0.454 -0.541 -1.799
C -1.915 -0.842 -0.366
H -2.562 -3.471 -0.818
H 4.053 0.753 2.720
C -1.869 0.586 -0.838
H -1.469 -0.920 0.627
H -1.033 -3.966 -1.547
O -1.766 2.935 -0.408
H 1.740 0.244 3.182
C 1.518 0.701 2.226
O -2.087 0.899 -1.991
C -0.112 1.504 0.627
H -0.599 0.623 2.520
C -1.544 1.682 0.175
C -1.240 -1.822 -1.325
C 0.198 0.913 1.847
C 2.562 1.085 1.385

Structure: CC(C)CC(=O)[C@H](O)c1ccc(N)cc1

20
C6H10O4
H -1.498 -3.007 -1.484
C -1.373 -1.091 -0.549
C -0.482 0.133 -0.505
H -2.651 0.224 -1.074
O -0.935 1.221 -0.794
H 1.411 2.063 -0.216
O 1.344 2.747 2.257
O 0.079 0.900 2.342
C -0.791 -2.183 -1.435
C 0.897 1.575 1.772
H -0.634 -1.806 -2.444
H 1.511 -0.349 -1.003
H -1.428 -1.456 0.485
H 0.877 2.896 3.089
O -2.652 -0.740 -1.003
H 0.152 -2.560 -1.040
C 0.963 -0.049 -0.107
C 1.550 1.225 0.465
H 2.622 1.126 0.640
H 1.038 -0.870 0.606

Structure: C[C@H](O)C(=O)CCC(=O)O